## Heats of reaction (calculated, isolated molecules, 298.15 K, ±0.8 kcal/mol)

reaction	type	ΔH (kcal/mol)
NC(=O)CNS(=O)(=O)c1cccc(C(F)(F)F)c1 + methane (C) → CCNS(=O)(=O)c1cccc(C(F)(F)F)c1 + formamide (NC=O)	exchange of groups with methane	9.3
NC(=O)CNS(=O)(=O)c1cccc(C(F)(F)F)c1 + nitric acid (O[N+](=O)[O-]) → NC(=O)CNS(=O)(=O)c1cc(C(F)(F)F)ccc1[N+](=O)[O-] + water (O)	nitration of the aromatic ring with nitric acid	-22.4
NCc1cccc(S(=O)(=O)NCC(F)(F)F)c1 + methane (C) → CCNS(=O)(=O)c1cccc(CN)c1 + fluoroform (FC(F)F)	exchange of groups with methane	5.6
NCc1cccc(S(=O)(=O)NCC(F)(F)F)c1 + chlorine (ClCl) → NC(Cl)c1cccc(S(=O)(=O)NCC(F)(F)F)c1 + hydrogen chloride (Cl)	chlorination of a saturated carbon	-33.9
N#Cc1ccc(C(N)=O)nn1 + methane (C) → hydrogen cyanide (C#N) + Cc1ccc(C(N)=O)nn1	exchange of groups with methane	1.2
N#Cc1ccc(C(N)=O)nn1 + chlorine (ClCl) → N#Cc1nnc(C(N)=O)cc1Cl + hydrogen chloride (Cl)	chlorination of the aromatic ring	-26.2
CC(C)c1nccc(N)n1 + chlorine (ClCl) → CC(CCl)c1nccc(N)n1 + hydrogen chloride (Cl)	chlorination of a saturated carbon	-29.3
CC(C)c1nccc(N)n1 + chlorine (ClCl) → CC(C)c1nc(N)cc(Cl)n1 + hydrogen chloride (Cl)	chlorination of the aromatic ring	-31.5
C#CC1CC(S)OC1=O + chlorine (ClCl) → C#CC1CC(S)(Cl)OC1=O + hydrogen chloride (Cl)	chlorination of a saturated carbon	-28.1
C#CC1CC(S)OC1=O + chlorine (ClCl) → C#CC1C(=O)OC(S)C1Cl + hydrogen chloride (Cl)	chlorination of a saturated carbon	-26.6
CC(=O)Nc1cc(-c2ccc(F)cc2)no1 + nitric acid (O[N+](=O)[O-]) → CC(=O)Nc1onc(-c2ccc(F)cc2)c1[N+](=O)[O-] + water (O)	nitration of the aromatic ring with nitric acid	-23.2
CC(=O)Nc1cc(-c2ccc(F)cc2)no1 + chlorine (ClCl) → O=C(CCl)Nc1cc(-c2ccc(F)cc2)no1 + hydrogen chloride (Cl)	chlorination of a saturated carbon	-25.9